## Conformers (calculated, isolated molecules, atoms numbered as in the SMILES, hydrogens last, ±0.4 kJ/mol)

### O=C1NC(=O)[C@H](CO)[C@H]1O

{"conformer": "1", "shape": "C4-C6-C7-O8 65°; C6-C7-O8-H15 -55°; C6-C9-O10-H17 158°; hydrogen bond O8-H···O5 2.13 Å", "delta_e_kj_per_mol": 0.00}
{"conformer": "2", "shape": "C4-C6-C7-O8 -65°; C6-C7-O8-H15 166°; C6-C9-O10-H17 161°", "delta_e_kj_per_mol": 1.87}
{"conformer": "3", "shape": "C4-C6-C7-O8 -172°; C6-C7-O8-H15 -61°; C6-C9-O10-H17 162°", "delta_e_kj_per_mol": 9.56}
{"conformer": "4", "shape": "C4-C6-C7-O8 -176°; C6-C7-O8-H15 179°; C6-C9-O10-H17 -61°", "delta_e_kj_per_mol": 12.84}
{"conformer": "5", "shape": "C4-C6-C7-O8 81°; C6-C7-O8-H15 -163°; C6-C9-O10-H17 154°", "delta_e_kj_per_mol": 18.24}

17
O=C1NC(=O)[C@H](CO)[C@H]1O conformer 1, 0.00 kJ/mol
O -2.9279 0.7653 0.6361
C -1.7664 0.4532 0.5954
N -0.9960 -0.0126 1.6427
C 0.2525 -0.4643 1.2449
O 1.1221 -0.8360 1.9950
C 0.3093 -0.3948 -0.2708
C 1.6767 0.0593 -0.7610
O 2.6819 -0.8720 -0.4415
C -0.8652 0.5042 -0.6321
O -1.5307 0.0782 -1.7873
H -1.3182 -0.0558 2.5966
H 0.1068 -1.3993 -0.6512
H 1.6574 0.1505 -1.8452
H 1.9005 1.0481 -0.3429
H 2.6393 -1.0177 0.5100
H -0.5232 1.5439 -0.7289
H -2.4189 0.4499 -1.7599

17
O=C1NC(=O)[C@H](CO)[C@H]1O conformer 2, 1.87 kJ/mol
O 1.8903 -2.1011 1.1107
C 1.1933 -1.1478 0.8695
N 0.8862 -0.1133 1.7261
C 0.2261 0.9429 1.1121
O -0.1391 1.9455 1.6650
C 0.0966 0.6017 -0.3670
C -1.2837 0.9361 -0.8834
O -2.1958 0.0868 -0.2019
C 0.4936 -0.8665 -0.4525
O 1.3386 -1.1167 -1.5465
H 1.1713 -0.0892 2.6921
H 0.8426 1.1938 -0.9019
H -1.4929 1.9862 -0.6738
H -1.3247 0.7686 -1.9619
H -3.0848 0.4178 -0.3323
H -0.4035 -1.4929 -0.4811
H 1.7858 -1.9519 -1.3733

17
O=C1NC(=O)[C@H](CO)[C@H]1O conformer 3, 9.56 kJ/mol
O 1.4367 -0.9478 2.5051
C 0.6586 -0.7333 1.6109
N -0.6266 -1.2211 1.5043
C -1.3571 -0.6581 0.4653
O -2.4954 -0.9368 0.1943
C -0.4560 0.3416 -0.2408
C -0.4937 0.1410 -1.7499
O 0.4726 0.9332 -2.4078
C 0.9155 0.1478 0.3936
O 1.4825 1.3751 0.7756
H -1.0320 -1.8652 2.1650
H -0.8124 1.3431 0.0134
H -0.2409 -0.8914 -1.9903
H -1.5030 0.3301 -2.1182
H 0.2868 1.8582 -2.2334
H 1.5761 -0.3989 -0.2883
H 2.1885 1.1824 1.4013

17
O=C1NC(=O)[C@H](CO)[C@H]1O conformer 4, 12.84 kJ/mol
O 0.6939 2.6500 1.6181
C 0.3680 1.8285 0.8084
N -0.0622 2.0977 -0.4879
C -0.2445 0.9763 -1.2760
O -0.6855 0.9713 -2.3972
C 0.2314 -0.2103 -0.4611
C -0.6150 -1.4467 -0.6324
O -0.0794 -2.4017 0.2794
C 0.2781 0.3143 0.9747
O 1.3379 -0.1585 1.7506
H -0.2107 3.0339 -0.8290
H 1.2577 -0.4253 -0.7709
H -1.6575 -1.2226 -0.3886
H -0.5688 -1.8034 -1.6613
H -0.5892 -3.2105 0.2184
H -0.6890 0.1208 1.4587
H 1.2350 -1.1137 1.7959

### O=C1NC(=O)[C@@H](CO)[C@H]1O

{"conformer": "1", "shape": "C4-C6-C7-O8 60°; C6-C7-O8-H15 75°; C6-C9-O10-H17 159°; hydrogen bond O8-H···O10 2.19 Å", "delta_e_kj_per_mol": 0.00}
{"conformer": "2", "shape": "C4-C6-C7-O8 -174°; C6-C7-O8-H15 -66°; C6-C9-O10-H17 150°; hydrogen bond O8-H···O10 2.06 Å", "delta_e_kj_per_mol": 2.85}
{"conformer": "3", "shape": "C4-C6-C7-O8 -68°; C6-C7-O8-H15 50°; C6-C9-O10-H17 157°; hydrogen bond O8-H···O5 2.18 Å", "delta_e_kj_per_mol": 7.46}
{"conformer": "4", "shape": "C4-C6-C7-O8 64°; C6-C7-O8-H15 -167°; C6-C9-O10-H17 65°; hydrogen bond O10-H···O8 2.14 Å", "delta_e_kj_per_mol": 7.83}
{"conformer": "5", "shape": "C4-C6-C7-O8 174°; C6-C7-O8-H15 173°; C6-C9-O10-H17 -63°; hydrogen bond O10-H···O8 2.15 Å", "delta_e_kj_per_mol": 15.94}

17
O=C1NC(=O)[C@@H](CO)[C@H]1O conformer 1, 0.00 kJ/mol
O -2.0320 1.7033 -0.6629
C -0.9144 1.2785 -0.5050
N 0.1065 1.8553 0.2087
C 1.1854 1.0022 0.4198
O 2.1683 1.2816 1.0512
C 0.8671 -0.3267 -0.2511
C 0.6263 -1.3827 0.8272
O -0.4564 -1.0337 1.6641
C -0.3782 -0.0226 -1.0860
O -1.3529 -1.0384 -1.0285
H 0.0247 2.7462 0.6724
H 1.7198 -0.6271 -0.8578
H 0.4647 -2.3505 0.3516
H 1.5114 -1.4421 1.4566
H -1.2546 -1.1955 1.1530
H -0.0982 0.1835 -2.1238
H -2.1874 -0.6314 -1.2894

17
O=C1NC(=O)[C@@H](CO)[C@H]1O conformer 2, 2.85 kJ/mol
O -0.0225 1.0451 -2.6028
C 0.3035 0.3659 -1.6616
N 1.5721 0.1693 -1.1722
C 1.5939 -0.4575 0.0737
O 2.5922 -0.7116 0.6916
C 0.1523 -0.6774 0.5041
C -0.1826 0.3152 1.6230
O -1.4585 0.0801 2.1632
C -0.6455 -0.4326 -0.7797
O -1.8479 0.2709 -0.5831
H 2.4018 0.5408 -1.6071
H 0.0350 -1.6858 0.8934
H -0.0896 1.3396 1.2473
H 0.5375 0.1815 2.4269
H -2.0919 0.2679 1.4645
H -0.8347 -1.3822 -1.2907
H -2.0153 0.7708 -1.3904

17
O=C1NC(=O)[C@@H](CO)[C@H]1O conformer 3, 7.46 kJ/mol
O 0.8181 2.3362 -1.5670
C 0.1812 1.4376 -1.0808
N -0.4468 0.4100 -1.7535
C -0.8856 -0.6064 -0.9185
O -1.3869 -1.6369 -1.2980
C -0.5300 -0.2340 0.5085
C 0.5537 -1.2090 0.9884
O 0.0357 -2.5104 1.1277
C -0.0678 1.2208 0.4062
O 1.0841 1.4870 1.1596
H -0.4577 0.3300 -2.7584
H -1.4024 -0.3608 1.1460
H 0.9091 -0.8944 1.9647
H 1.4058 -1.1835 0.3009
H -0.4290 -2.7380 0.3151
H -0.8866 1.8913 0.6900
H 1.5052 2.2604 0.7692

17
O=C1NC(=O)[C@@H](CO)[C@H]1O conformer 4, 7.83 kJ/mol
O -0.3935 -0.7089 2.7417
C -0.0067 -0.1277 1.7652
N 1.3175 -0.0072 1.3695
C 1.4859 0.4793 0.0891
O 2.5415 0.6025 -0.4781
C 0.1063 0.7885 -0.4721
C -0.2085 -0.1899 -1.5860
O -0.2696 -1.4842 -0.9868
C -0.8434 0.6376 0.7347
O -2.0884 0.0627 0.4784
H 2.0801 -0.3921 1.9039
H 0.1092 1.7965 -0.8830
H -1.1662 0.0678 -2.0396
H 0.5796 -0.1439 -2.3381
H -0.2710 -2.1510 -1.6746
H -1.0421 1.6179 1.1690
H -1.9308 -0.8480 0.2066